## Enthalpies of isomers (calculated, isolated molecules, 298.15 K)

### C15H25NO2 (±0.012 eV)

isomer: relative enthalpy (eV)
C#C[C@@H](C(C)(C)C)[C@@]1(C(=O)OC)CCNC[C@@H]1C: 0.000
C#C[C@@H](C(C)(C)C)[C@]1(C(=O)OC)CCNC[C@H]1C: 0.070
C#C[C@@H](C(C)(C)C)[C@]1(C(=O)OC)CCNC[C@@H]1C: 0.082
C#C[C@@H](C(C)(C)C)[C@@]1(C(=O)OC)CCNC[C@H]1C: 0.113

### C8H12O (±0.008 eV)

C=C(C)[C@@H]1O[C@H]1C(=C)C: 0.000
C=C(C)[C@H]1O[C@H]1C(=C)C: 0.037

### C11H12O3 (±0.03 eV)

CC(=O)OCCc1cccc(C=O)c1: 0.000
COC(=O)c1cccc(CCC=O)c1: 0.178

### C15H24N2S (±0.012 eV)

CN(C)[C@@H]1CC[C@@H](N(C)c2ccccc2)CCS1: 0.000
CN(C)[C@@H]1CC[C@H](N(C)c2ccccc2)CCS1: 0.010

### C7H11F3 (±0.02 eV)

C=C[C@@H](C)CCC(F)(F)F: 0.000
CC(C)C/C=C/C(F)(F)F: 0.045
FC(F)(F)CCC1CCC1: 0.231

### C11H11NO3 (±0.011 eV)

Nc1ccc([C@@H](O)/C=C/C(=O)C=O)cc1: 0.000
Nc1ccc([C@@H](O)/C=C\C(=O)C=O)cc1: 0.064

### C11H10N2O2 (±0.011 eV)

COc1ccc(CC(=O)/N=C/C#N)cc1: 0.000
COc1ccc(CC(=O)/N=C\C#N)cc1: 0.009

### C16H30N2O3 (±0.013 eV)

CC[C@@H]1C[C@H](C(=O)OC)CCCN[C@@H]1OCN1CCCC1: 0.000
CC[C@@H]1C[C@@H](C(=O)OC)CCCN[C@H]1OCN1CCCC1: 0.046
CC[C@@H]1C[C@H](C(=O)OC)CCCN[C@H]1OCN1CCCC1: 0.048
CC[C@@H]1C[C@@H](C(=O)OC)CCCN[C@@H]1OCN1CCCC1: 0.116